# Conformers (computed, gas phase, atoms numbered as in the SMILES, hydrogens last, ±0.4 kJ/mol)

## C1CC[C@H]2OC[C@H](C[C@]34CSCN[C@H]3NCN4)[C@@H]2C1

conformer: shape | energy above the lowest (kJ/mol)
1: C6-C7-C8-C9 98°; C7-C8-C9-C10 -61° | 0.00
2: C6-C7-C8-C9 103°; C7-C8-C9-C10 -62° | 3.15
3: C6-C7-C8-C9 52°; C7-C8-C9-C10 43° | 6.14
4: C6-C7-C8-C9 88°; C7-C8-C9-C10 -180° | 12.63
5: C6-C7-C8-C9 78°; C7-C8-C9-C10 -164° | 16.79

## C1CC[C@H]2OC[C@H](C[C@@]34CSCN[C@@H]3NCN4)[C@H]2C1

1: C6-C7-C8-C9 154°; C7-C8-C9-C10 58° | 0.00
2: C6-C7-C8-C9 76°; C7-C8-C9-C10 61° | 0.50
3: C6-C7-C8-C9 96°; C7-C8-C9-C10 -61° | 5.00
4: C6-C7-C8-C9 68°; C7-C8-C9-C10 54° | 6.08
5: C6-C7-C8-C9 64°; C7-C8-C9-C10 50° | 8.88

## O=C(NC[P@](c1ncns1)[C@H](F)C(=O)O)C1CC1

1: O1-C2-N3-C4 1°; C2-N3-C4-P5 117°; N3-C4-P5-C6 55°; C4-P5-C6-N7 -10°; C4-P5-C11-F12 72°; hydrogen bond N3-H···N7 2.21 Å | 0.00
2: O1-C2-N3-C4 10°; C2-N3-C4-P5 94°; N3-C4-P5-C6 48°; C4-P5-C6-N7 4°; C4-P5-C11-F12 62°; hydrogen bond N3-H···N7 2.20 Å | 9.40
3: O1-C2-N3-C4 8°; C2-N3-C4-P5 89°; N3-C4-P5-C6 -180°; C4-P5-C6-N7 -53°; C4-P5-C11-F12 -54° | 10.02
4: O1-C2-N3-C4 5°; C2-N3-C4-P5 98°; N3-C4-P5-C6 -73°; C4-P5-C6-N7 -72°; C4-P5-C11-F12 -56° | 12.43
5: O1-C2-N3-C4 -6°; C2-N3-C4-P5 141°; N3-C4-P5-C6 -74°; C4-P5-C6-N7 -149°; C4-P5-C11-F12 40° | 24.71